Conformers of O=C(CCO)C1CC1, computed (isolated molecules, atoms numbered as in the SMILES, hydrogens last, ±0.4 kJ/mol)

conformer	shape	ΔE (kJ/mol)
1	O1-C2-C3-C4 -4°; C2-C3-C4-O5 63°; C3-C4-O5-H13 -65°; O1-C2-C6-C7 -32°; hydrogen bond O5-H···O1 2.14 Å	0.0
2	O1-C2-C3-C4 0°; C2-C3-C4-O5 -180°; C3-C4-O5-H13 -180°; O1-C2-C6-C7 -33°	11.4
3	O1-C2-C3-C4 -1°; C2-C3-C4-O5 -176°; C3-C4-O5-H13 -71°; O1-C2-C6-C7 -35°	14.4
4	O1-C2-C3-C4 -82°; C2-C3-C4-O5 -64°; C3-C4-O5-H13 175°; O1-C2-C6-C7 -39°	15.2